A relaxed molecule: calculated positions (Å); atoms in no particular order

{"atoms": ["H", "F", "P", "N", "F", "C", "O", "H", "F", "C", "C", "H", "H", "H", "C", "C", "H", "H", "C", "H", "H"],
 "positions": [[-1.672, 0.501, -1.815], [3.939, 1.6, 1.66], [-1.179, -1.33, -0.243], [-1.185, 2.337, 0.297], [3.528, 1.41, -0.446], [-0.696, 1.306, 0.486], [2.061, 0.719, 1.077], [-2.833, -1.17, 1.528], [3.985, -0.336, 0.713], [-1.351, -0.538, -1.887], [1.295, -0.112, 0.194], [-2.094, -1.102, -2.45], [-3.067, 0.137, 0.342], [1.402, 0.25, -0.829], [-0.15, -0.036, 0.65], [3.356, 0.845, 0.753], [-0.413, -0.595, -2.436], [-3.566, -1.526, -0.033], [-2.816, -0.917, 0.468], [1.648, -1.14, 0.261], [-0.191, -0.302, 1.709]]}

SMILES: CP(C)[C@H](C#N)COC(F)(F)F